# Proton affinities, computed (gas phase, 298.15 K, ±0.5 kcal/mol)

## O=CCC(=O)c1ccc(Cl)cc1

ion formed	atom	proton affinity (kcal/mol)
O=CCC(=[OH+])c1ccc(Cl)cc1	O	208.5

## CC(=O)Oc1ccnc(CO)n1

ion formed	atom	proton affinity (kcal/mol)
CC(=O)Oc1cc[nH+]c(CO)n1	N	223.7
CC(=O)Oc1ccnc(CO)[nH+]1	N	222.3